**Calculated bond dissociation enthalpies (isolated molecules, 298.15 K, from a machine-learned potential, ±0.6 kcal/mol)**

N#Cc1ccc2ccc(C3CC3)nc2c1:

{"bond": "C-C", "radicals_formed": "[C]#N + [c]1ccc2ccc(C3CC3)nc2c1", "bond_dissociation_enthalpy_kcal_per_mol": 133.4}
{"bond": "C-C", "radicals_formed": "N#Cc1ccc2cc[c]nc2c1 + [CH]1CC1", "bond_dissociation_enthalpy_kcal_per_mol": 111.0}
{"bond": "C-H", "radicals_formed": "N#Cc1[c]cc2ccc(C3CC3)nc2c1 + hydrogen atom ([H])", "bond_dissociation_enthalpy_kcal_per_mol": 114.9}
{"bond": "C-H", "radicals_formed": "N#Cc1c[c]c2ccc(C3CC3)nc2c1 + hydrogen atom ([H])", "bond_dissociation_enthalpy_kcal_per_mol": 113.3}
{"bond": "C-H", "radicals_formed": "N#Cc1ccc2[c]cc(C3CC3)nc2c1 + hydrogen atom ([H])", "bond_dissociation_enthalpy_kcal_per_mol": 112.7}
{"bond": "C-H", "radicals_formed": "N#Cc1ccc2c[c]c(C3CC3)nc2c1 + hydrogen atom ([H])", "bond_dissociation_enthalpy_kcal_per_mol": 113.2}
{"bond": "C-H", "radicals_formed": "N#Cc1ccc2ccc([C]3CC3)nc2c1 + hydrogen atom ([H])", "bond_dissociation_enthalpy_kcal_per_mol": 100.8}
{"bond": "C-H", "radicals_formed": "N#Cc1ccc2ccc(C3[CH]C3)nc2c1 + hydrogen atom ([H])", "bond_dissociation_enthalpy_kcal_per_mol": 109.1}
{"bond": "C-H", "radicals_formed": "N#Cc1[c]c2nc(C3CC3)ccc2cc1 + hydrogen atom ([H])", "bond_dissociation_enthalpy_kcal_per_mol": 116.6}

N#Cc1ccc2ccc(C=O)cc2n1:

{"bond": "C-C", "radicals_formed": "[C]#N + O=Cc1ccc2cc[c]nc2c1", "bond_dissociation_enthalpy_kcal_per_mol": 124.5}
{"bond": "C-C", "radicals_formed": "N#Cc1ccc2cc[c]cc2n1 + formyl radical ([CH]=O)", "bond_dissociation_enthalpy_kcal_per_mol": 98.8}
{"bond": "C-H", "radicals_formed": "N#Cc1[c]cc2ccc(C=O)cc2n1 + hydrogen atom ([H])", "bond_dissociation_enthalpy_kcal_per_mol": 114.9}
{"bond": "C-H", "radicals_formed": "N#Cc1c[c]c2ccc(C=O)cc2n1 + hydrogen atom ([H])", "bond_dissociation_enthalpy_kcal_per_mol": 113.5}
{"bond": "C-H", "radicals_formed": "N#Cc1ccc2[c]cc(C=O)cc2n1 + hydrogen atom ([H])", "bond_dissociation_enthalpy_kcal_per_mol": 113.4}
{"bond": "C-H", "radicals_formed": "N#Cc1ccc2c[c]c(C=O)cc2n1 + hydrogen atom ([H])", "bond_dissociation_enthalpy_kcal_per_mol": 115.3}
{"bond": "C-H", "radicals_formed": "N#Cc1ccc2ccc([C]=O)cc2n1 + hydrogen atom ([H])", "bond_dissociation_enthalpy_kcal_per_mol": 91.7}
{"bond": "C-H", "radicals_formed": "N#Cc1ccc2ccc(C=O)[c]c2n1 + hydrogen atom ([H])", "bond_dissociation_enthalpy_kcal_per_mol": 116.1}

N#Cc1ccc2ccc(CN)nc2c1:

{"bond": "C-C", "radicals_formed": "[C]#N + NCc1ccc2cc[c]cc2n1", "bond_dissociation_enthalpy_kcal_per_mol": 133.2}
{"bond": "C-C", "radicals_formed": "N#Cc1ccc2cc[c]nc2c1 + [CH2]N", "bond_dissociation_enthalpy_kcal_per_mol": 92.3}
{"bond": "C-N", "radicals_formed": "[CH2]c1ccc2ccc(C#N)cc2n1 + amino radical ([NH2])", "bond_dissociation_enthalpy_kcal_per_mol": 74.8}
{"bond": "C-H", "radicals_formed": "N#Cc1[c]cc2ccc(CN)nc2c1 + hydrogen atom ([H])", "bond_dissociation_enthalpy_kcal_per_mol": 115.0}
{"bond": "C-H", "radicals_formed": "N#Cc1c[c]c2ccc(CN)nc2c1 + hydrogen atom ([H])", "bond_dissociation_enthalpy_kcal_per_mol": 113.4}
{"bond": "C-H", "radicals_formed": "N#Cc1ccc2[c]cc(CN)nc2c1 + hydrogen atom ([H])", "bond_dissociation_enthalpy_kcal_per_mol": 112.6}
{"bond": "C-H", "radicals_formed": "N#Cc1ccc2c[c]c(CN)nc2c1 + hydrogen atom ([H])", "bond_dissociation_enthalpy_kcal_per_mol": 113.0}
{"bond": "C-H", "radicals_formed": "N#Cc1ccc2ccc([CH]N)nc2c1 + hydrogen atom ([H])", "bond_dissociation_enthalpy_kcal_per_mol": 74.1}
{"bond": "N-H", "radicals_formed": "N#Cc1ccc2ccc(C[NH])nc2c1 + hydrogen atom ([H])", "bond_dissociation_enthalpy_kcal_per_mol": 99.9}
{"bond": "C-H", "radicals_formed": "N#Cc1[c]c2nc(CN)ccc2cc1 + hydrogen atom ([H])", "bond_dissociation_enthalpy_kcal_per_mol": 116.6}